## Conformers (calculated, isolated molecules, atoms numbered as in the SMILES, hydrogens last, ±0.4 kJ/mol)

### O=[N+]([O-])/N=C\C=C/C(F)F

conformer: shape, ΔE (kJ/mol)
- 1: O1-N2-N4-C5 -93°; N4-C5-C6-C7 179°; C6-C7-C8-F9 144°, 0.0
- 2: O1-N2-N4-C5 -91°; N4-C5-C6-C7 -80°; C6-C7-C8-F9 -143°, 8.4

### CCCCCC(C)=O

- 1: C1-C2-C3-C4 180°; C2-C3-C4-C5 179°; C3-C4-C5-C6 -72°; C4-C5-C6-C7 169°, 0.0
- 2: C1-C2-C3-C4 -180°; C2-C3-C4-C5 -180°; C3-C4-C5-C6 -180°; C4-C5-C6-C7 -179°, 0.8
- 3: C1-C2-C3-C4 -65°; C2-C3-C4-C5 -175°; C3-C4-C5-C6 72°; C4-C5-C6-C7 -169°, 2.6
- 4: C1-C2-C3-C4 -176°; C2-C3-C4-C5 -64°; C3-C4-C5-C6 -68°; C4-C5-C6-C7 168°, 3.1
- 5: C1-C2-C3-C4 179°; C2-C3-C4-C5 179°; C3-C4-C5-C6 178°; C4-C5-C6-C7 88°, 4.1